Bond dissociation enthalpies (calculated, isolated molecules, 298.15 K, from a machine-learned potential, ±0.02 eV)

O=c1cc(-c2ccc(Cl)cc2)oc2ccccc12

bond: radicals formed | bond dissociation enthalpy (eV)
C-C: O=c1c[c]oc2ccccc12 + Clc1cc[c]cc1 | 5.207
C-Cl: O=c1cc(-c2cc[c]cc2)oc2ccccc12 + [Cl] | 4.197
C-H: O=c1[c]c(-c2ccc(Cl)cc2)oc2ccccc12 + [H] | 5.007
C-H: O=c1cc(-c2[c]cc(Cl)cc2)oc2ccccc12 + [H] | 4.875
C-H: O=c1cc(-c2c[c]c(Cl)cc2)oc2ccccc12 + [H] | 4.970
C-H: O=c1cc(-c2ccc(Cl)cc2)oc2[c]cccc12 + [H] | 4.990
C-H: O=c1cc(-c2ccc(Cl)cc2)oc2c[c]ccc12 + [H] | 4.905
C-H: O=c1cc(-c2ccc(Cl)cc2)oc2cc[c]cc12 + [H] | 4.926
C-H: O=c1cc(-c2ccc(Cl)cc2)oc2ccc[c]c12 + [H] | 5.005

CC1C2CC12

C-C: [CH3] + [CH]1C2CC12 | 3.947
C-H: [CH2]C1C2CC12 + [H] | 4.281
C-H: C[C]1C2CC12 + [H] | 4.296
C-H: CC1[C]2CC21 + [H] | 4.904
C-H: CC1C2[CH]C12 + [H] | 4.357

COCNS(=O)(=O)CC(C)=O

C-O: [CH3] + CC(=O)CS(=O)(=O)NC[O] | 3.644
C-O: C[O] + [CH2]NS(=O)(=O)CC(C)=O | 3.679
C-N: [CH2]OC + CC(=O)CS([NH])(=O)=O | 3.990
N-S: COC[NH] + CC(=O)C[S](=O)=O | 3.375
C-S: COCN[S](=O)=O + [CH2]C(C)=O | 2.969
C-C: [CH2]S(=O)(=O)NCOC + C[C]=O | 3.685
C-C: COCNS(=O)(=O)C[C]=O + [CH3] | 3.731
C-H: [CH2]OCNS(=O)(=O)CC(C)=O + [H] | 4.212
C-H: CO[CH]NS(=O)(=O)CC(C)=O + [H] | 4.186
N-H: COC[N]S(=O)(=O)CC(C)=O + [H] | 4.566
C-H: COCNS(=O)(=O)[CH]C(C)=O + [H] | 4.206
C-H: [CH2]C(=O)CS(=O)(=O)NCOC + [H] | 4.180